Geometry, calculated (gas phase, Å, at the energy minimum)

NS(=O)(=O)[C@H]1CCCC[C@@]1(COc1nnns1)OCN1CCCC1, C13H23N5O4S2

Rotational constants (GHz): 0.244, 0.176, 0.128

47
NS(=O)(=O)[C@H]1CCCC[C@@]1(COc1nnns1)OCN1CCCC1
C -2.0508 0.1675 0.7753
H -0.0755 -0.6184 3.3008
N -4.4485 -0.2166 -3.5080
O 0.3845 0.4089 0.8957
C 2.8022 0.8922 -0.7315
C 2.6469 1.9338 -2.9261
C -2.3032 0.5327 2.2294
C -2.3629 -0.2356 -2.3314
O 1.4525 -2.6126 0.0347
H 3.5670 -0.0065 -2.5443
C -0.5273 -1.6814 1.4867
O -1.1694 0.0246 -1.8424
H -2.1480 1.0472 0.1396
H 3.2246 1.6231 -0.0215
C 3.5188 0.9761 -2.0817
N 2.1641 -1.5482 2.1442
H 3.2052 2.7884 -3.3016
O 0.9610 -3.6825 2.2210
H 4.5384 1.3365 -1.9646
H -1.1230 -1.8914 -1.0548
H -2.3692 -0.4553 4.1538
H 0.4368 -1.0495 -1.2499
H 1.8193 3.2840 -1.4403
N 1.4218 1.2380 -1.0564
H -2.9711 -1.4239 2.8174
N -3.1232 -1.2597 -2.0356
C 0.6084 1.5457 0.0853
H -0.3312 1.9760 -0.2651
H 0.5779 2.5429 -2.4726
C -0.8232 -1.3310 2.9476
N -4.2876 -1.2083 -2.7262
C -0.6802 -0.4805 0.5267
H 2.0986 -1.6183 3.1496
H 2.0868 -0.5935 1.8130
S 1.0711 -2.5154 1.4067
H -2.8129 -0.5405 0.4385
S -3.0962 0.8070 -3.4726
H -3.2899 0.9878 2.3168
C 1.5311 2.3640 -1.9757
H 1.1024 2.2684 0.7524
H -1.2162 -2.4657 1.1599
C -0.5898 -0.9530 -0.9336
H 2.2253 1.4087 -3.7803
H 2.8598 -0.0993 -0.2861
H -1.5731 1.2763 2.5575
C -2.2003 -0.7042 3.1061
H -0.7320 -2.2383 3.5435

NS(=O)(=O)[C@H]1CCCC[C@@H]1C(=O)Cc1ccns1, C11H16N2O3S2

Rotational constants (GHz): 0.604, 0.231, 0.204

34
NS(=O)(=O)[C@H]1CCCC[C@@H]1C(=O)Cc1ccns1
H 2.1690 -1.0849 1.1745
H 1.6096 -2.7343 1.4237
C -1.2408 2.3168 -1.5170
N -1.7662 4.4807 -0.3942
H 1.0030 0.8448 2.3593
C 0.3373 -1.5479 0.1658
C 1.2828 -1.6966 1.3550
C 0.1417 0.1918 2.5264
H 0.2016 5.1055 -0.4212
O 0.2973 -1.7365 -2.4351
S 1.2038 -1.9421 -1.3454
O -2.3186 -0.8706 -0.8852
H 0.8666 2.8327 -1.6216
H -1.7290 -0.2768 1.5743
H -2.2039 0.8089 -2.7139
H -0.4854 -2.2651 0.2232
N 1.4853 -3.5551 -1.2000
H 0.9183 -4.0874 -1.8441
H 0.5437 0.5545 -0.2654
H 1.3191 -1.3559 3.4745
C 0.6151 -1.2490 2.6492
C -1.3226 0.9354 -2.0888
C -0.4891 4.3161 -0.6812
O 2.4745 -1.2847 -1.3289
C -0.2492 -0.1367 0.0329
S -2.5964 3.1515 -0.8963
H -0.4338 0.7382 -2.6890
H -1.1745 1.3631 1.2691
C -0.1338 3.1035 -1.3201
H -0.3335 0.5202 3.4511
C -0.8419 0.3289 1.3744
H -0.2391 -1.8953 2.8692
C -1.3815 -0.1145 -0.9912
H 2.4706 -3.7592 -1.2841

NS(=O)(=O)[C@H]1CCCC[C@@H]1Oc1ccccc1, C12H17NO3S

Rotational constants (GHz): 0.672, 0.308, 0.241

34
NS(=O)(=O)[C@H]1CCCC[C@@H]1Oc1ccccc1
H 0.5831 0.6091 -2.0205
C 2.0028 0.7438 1.3245
C -0.3763 0.1609 -1.7580
H 3.3861 2.0870 2.2517
S -1.8497 -0.8027 1.9597
H -1.3287 -2.9416 2.1782
H -1.4448 2.0265 -1.8296
H -3.8621 -0.2298 0.0011
H -0.4153 -0.8274 -2.2242
H 0.0322 -1.9676 1.9670
C 4.1681 -0.0922 -0.2207
H 5.0065 -0.4208 -0.8183
C -2.9258 0.2310 -0.3066
C 2.9174 -0.6703 -0.4138
O 0.6257 -0.8760 0.1948
H 2.7615 -1.4458 -1.1499
C 3.2556 1.3205 1.5010
H -1.8472 -1.6464 -0.2314
C 1.8450 -0.2464 0.3593
H 1.1584 1.0354 1.9354
N -0.8893 -2.0544 2.3784
O -1.2710 0.3820 2.5110
H -1.4922 1.1224 -3.3321
C 4.3388 0.9063 0.7317
C -2.8690 0.4176 -1.8194
H 5.3106 1.3550 0.8783
H -3.0036 -0.5510 -2.3095
C -1.5368 1.0204 -2.2479
H -2.8665 1.2045 0.1874
C -1.7587 -0.6343 0.1732
H -3.6964 1.0521 -2.1374
C -0.4357 -0.0184 -0.2504
O -3.1809 -1.1998 2.2907
H -0.3416 0.9505 0.2462

NS(=O)(=O)[C@H]1CCCC[C@]23CCCCS[C@H]2CCCC[C@H]13, C16H29NO2S2

Rotational constants (GHz): 0.396, 0.213, 0.191

50
NS(=O)(=O)[C@H]1CCCC[C@]23CCCCS[C@H]2CCCC[C@H]13
O 2.8003 -0.5363 -1.8118
C -1.3144 -0.8919 1.2447
O 3.6979 -0.1340 0.4753
H 0.1552 -2.4716 1.1004
H -2.2212 2.8575 -1.2065
H -0.0341 -1.7715 -0.9268
H -1.7452 -3.2333 -2.3381
H -3.2079 -3.7311 -0.2190
C -0.0868 2.8980 -1.2750
H 4.3446 1.3511 -2.2985
H 2.0542 2.0704 0.3332
H 4.9767 1.5510 -0.7586
C -0.5234 -0.8251 -1.1763
H 1.6347 -1.5816 2.6036
H 0.4039 1.9364 2.0564
H -1.6507 -0.2129 2.0291
H 1.9433 2.6390 -1.9000
C 0.7698 0.3591 0.6072
S 3.1156 0.3564 -0.7380
H -1.4633 1.8283 0.8969
C -1.5760 1.2255 -0.0106
H -2.6086 0.8723 -0.0011
H -0.1473 3.6419 -2.0716
N 4.1399 1.5118 -1.3228
H 0.1926 -0.3263 -1.8205
H -1.5137 1.5644 -2.1440
C -0.3913 -1.9407 1.8815
C 1.1221 2.0119 -1.5500
C -0.6677 -0.0078 0.1290
H 1.0834 0.3572 4.0689
C -2.3668 -2.5113 -1.8013
H 0.8963 1.3196 -2.3595
C 0.6101 -1.3927 2.9301
H 0.4788 -1.9445 3.8612
H -0.5628 0.3182 3.5158
H -1.5969 -0.9555 -3.0427
H 0.0636 3.4539 -0.3439
C -2.4557 -2.9528 -0.3415
H -3.3592 -2.5509 -2.2537
S -2.9254 -1.6377 0.8066
H 1.2938 -0.5987 0.6445
C 0.4601 0.0948 3.2125
C -1.8028 -1.1053 -1.9810
C -1.4010 2.1361 -1.2196
H -2.5783 -0.3890 -1.7161
H 1.9639 1.1530 2.1529
C 1.6473 1.2870 -0.3103
H -1.5129 -3.3735 0.0040
C 0.8972 0.9610 2.0244
H -1.0319 -2.6798 2.3607

NS(=O)(=O)[C@H]1CCCC[C@]23CCCCS[C@H]2CCCC[C@@H]13, C16H29NO2S2

Rotational constants (GHz): 0.361, 0.226, 0.219

50
NS(=O)(=O)[C@H]1CCCC[C@]23CCCCS[C@H]2CCCC[C@@H]13
H -1.3807 1.0726 -3.4687
H 1.1890 2.5207 1.0720
H 2.0952 -1.0373 -1.1397
H 0.1257 1.3019 -4.3246
H -0.6361 -3.0983 0.2450
H -0.3884 -1.9858 -1.7552
H -1.5837 -0.3071 0.9146
H -0.1886 -0.8801 1.7822
O -1.6863 2.3882 1.5660
C 0.1710 -0.5550 -0.2975
C -1.2938 -2.4336 0.8124
H -3.1062 -3.5440 0.4913
O -0.7957 0.8902 3.3322
H -0.0525 -0.9968 -3.7482
C -0.2960 1.0804 -3.3418
S -0.5911 1.9134 2.3522
N 0.0504 3.1960 3.1859
S -2.3051 -0.6750 -1.7818
C 1.4835 -1.3775 -0.3002
H -0.3448 3.1216 -2.7269
C 0.5286 0.9586 -0.1554
H -1.4067 1.6625 -0.8903
C -0.4947 -0.9025 -1.6669
H 1.5191 1.0607 -0.6156
C 0.0891 2.1844 -2.3723
C -2.8602 -2.2980 -1.2129
H -3.9086 -2.3508 -1.5081
H 1.2487 -0.3089 -2.8019
H 3.3202 0.5277 0.5466
H -0.0736 3.0439 4.1772
H -0.3122 2.9188 -0.4214
C 0.1631 -0.3109 -2.9275
H -0.3749 4.0627 2.8861
H 3.7349 -0.1974 2.0807
H 1.1759 2.3238 -2.3867
H -3.3515 -1.8344 0.8184
C -2.7194 -2.5431 0.2787
H 1.3655 0.1422 2.8521
C -0.7405 -0.9985 0.8531
H 3.2148 -2.0336 0.7221
C 2.9043 -0.0241 1.3942
H -2.3214 -3.0571 -1.7850
H 1.8408 -1.8410 1.7814
H 1.2336 -2.4189 -0.5183
C 1.8664 0.8019 2.1442
H -1.2961 -2.8207 1.8324
H 2.3619 1.5679 2.7424
C 2.3683 -1.3791 0.9423
C 0.8180 1.5128 1.2716
C -0.3589 1.9567 -0.9303

NS(=O)(=O)[C@H]1CCCC[C@H]2C[C@@H]3CCNC[C@@H]3[C@H]21, C13H24N2O2S

Rotational constants (GHz): 0.524, 0.348, 0.239

42
NS(=O)(=O)[C@H]1CCCC[C@H]2C[C@@H]3CCNC[C@@H]3[C@H]21
N -2.8468 1.3337 1.7020
C -1.6562 2.9159 0.3265
S -0.6795 -2.8171 0.4013
H -0.1705 -0.6321 -1.9644
C 1.4926 0.7315 0.2854
C -2.3262 2.6930 1.6714
C -0.9782 0.4206 0.4019
C 0.5188 -1.6408 -0.2081
C 0.7774 2.0427 0.6366
H -0.4564 1.8762 -1.0829
H -1.0450 0.6111 2.5474
H -1.6133 -0.0375 -0.3561
C 0.4323 -1.5095 -1.7281
N -0.1559 -4.2282 -0.2801
C -0.6003 1.8600 0.0006
O -0.5079 -2.9229 1.8188
H -1.2057 3.9106 0.2864
H -0.8937 -4.6487 -0.8267
H 2.8337 1.6223 -1.0850
H 0.1981 -4.8559 0.4276
H 1.6972 -1.0577 -3.3927
H -1.6086 2.8737 2.4880
H 3.2198 -0.9723 -0.7694
H 0.4795 -0.5833 1.6180
H 2.3279 0.5400 0.9642
O -1.9636 -2.5362 -0.1642
H 1.3430 1.1422 -1.8512
H -3.1506 3.3947 1.7947
H 3.5931 -0.2061 -2.2879
H -3.4292 1.1989 2.5165
C 0.3801 -0.3217 0.5616
C 2.0934 0.8202 -1.1253
H 1.3056 2.9197 0.2586
H 0.6849 2.1490 1.7203
C 2.7672 -0.4582 -1.6216
C -1.7448 0.3854 1.7255
H 1.4631 -2.1151 0.0731
H -2.4363 2.8789 -0.4357
H -2.1313 -0.6191 1.8940
C 1.8178 -1.4012 -2.3634
H 2.2658 -2.3958 -2.4161
H -0.0910 -2.3610 -2.1615